## Calculated proton affinities (isolated molecules, 298.15 K, ±2 kJ/mol)

### CCOc1nc(S(N)(=O)=O)ncc1C(C)(C)C

{"ion_formed": "CCOc1nc(S(N)(=O)=O)[nH+]cc1C(C)(C)C", "atom": "N", "proton_affinity_kj_per_mol": 939.8}
{"ion_formed": "CCOc1[nH+]c(S(N)(=O)=O)ncc1C(C)(C)C", "atom": "N", "proton_affinity_kj_per_mol": 905.3}
{"ion_formed": "CCOc1nc(S(N)(=O)=[OH+])ncc1C(C)(C)C", "atom": "O", "proton_affinity_kj_per_mol": 852.0}
{"ion_formed": "CC[OH+]c1nc(S(N)(=O)=O)ncc1C(C)(C)C", "atom": "O", "proton_affinity_kj_per_mol": 756.7}

### CCOc1nc2c(cc1S(C)(=O)=O)CCC2

{"ion_formed": "CCOc1[nH+]c2c(cc1S(C)(=O)=O)CCC2", "atom": "N", "proton_affinity_kj_per_mol": 915.2}
{"ion_formed": "CCOc1nc2c(cc1S(C)(=O)=[OH+])CCC2", "atom": "O", "proton_affinity_kj_per_mol": 866.8}
{"ion_formed": "CC[OH+]c1nc2c(cc1S(C)(=O)=O)CCC2", "atom": "O", "proton_affinity_kj_per_mol": 856.9}

### CCOc1nc2n[nH]nc2c(OCO)c1Br

{"ion_formed": "CCOc1[nH+]c2n[nH]nc2c(OCO)c1Br", "atom": "N", "proton_affinity_kj_per_mol": 918.9}
{"ion_formed": "CCOc1nc2n[nH][nH+]c2c(OCO)c1Br", "atom": "N", "proton_affinity_kj_per_mol": 869.7}
{"ion_formed": "CCOc1nc2[nH+][nH]nc2c(OCO)c1Br", "atom": "N", "proton_affinity_kj_per_mol": 868.3}
{"ion_formed": "CC[OH+]c1nc2n[nH]nc2c(OCO)c1Br", "atom": "O", "proton_affinity_kj_per_mol": 797.6}

### CCOc1nc[nH]c1N

{"ion_formed": "CCOc1[nH+]c[nH]c1N", "atom": "N", "proton_affinity_kj_per_mol": 952.8}
{"ion_formed": "CCOc1nc[nH]c1[NH3+]", "atom": "N", "proton_affinity_kj_per_mol": 867.8}
{"ion_formed": "CC[OH+]c1nc[nH]c1N", "atom": "O", "proton_affinity_kj_per_mol": 817.7}

### CCOc1nc[nH]n1

{"ion_formed": "CCOc1n[nH]c[nH+]1", "atom": "N", "proton_affinity_kj_per_mol": 918.9}
{"ion_formed": "CCOc1nc[nH][nH+]1", "atom": "N", "proton_affinity_kj_per_mol": 889.5}
{"ion_formed": "CC[OH+]c1nc[nH]n1", "atom": "O", "proton_affinity_kj_per_mol": 774.8}

### CCOc1ncc(S)o1

{"ion_formed": "CCOc1[nH+]cc(S)o1", "atom": "N", "proton_affinity_kj_per_mol": 905.7}
{"ion_formed": "CCOc1ncc([SH2+])o1", "atom": "S", "proton_affinity_kj_per_mol": 764.0}
{"ion_formed": "CC[OH+]c1ncc(S)o1", "atom": "O", "proton_affinity_kj_per_mol": 723.4}